## Reaction energies, computed (isolated molecules, 298.15 K, from a machine-learned potential, ±0.02 eV)

reaction	type	ΔH (eV)	ΔG (eV)	log10 K
C=COCC(=O)OC + bromine, BrBr -> COC(=O)COC(Br)CBr	addition of bromine to the C=C bond	-1.235	-0.749	12.7
C=COCC(=O)OC + chlorine, ClCl -> C=COC(Cl)C(=O)OC + hydrogen chloride, Cl	chlorination of a saturated carbon	-1.156	-1.150	19.4
C=COCC(=O)OC + methane, C -> methyl vinyl ether, C=COC + methyl acetate, COC(C)=O	exchange of groups with methane	0.019	-0.098	1.7
C=COCC(=O)OC + hydrogen chloride, Cl -> COC(=O)COCCCl	addition of hydrogen chloride to the C=C bond	-0.482	-0.037	0.6
C=COCC(=O)OC + 1,3-butadiene, C=CC=C -> COC(=O)COC1CC=CCC1	Diels-Alder reaction with 1,3-butadiene	-1.668	-1.042	17.6
C=COCC(=O)OC + water, O -> COC(=O)COCCO	addition of water to the C=C bond	-0.336	0.168	-2.8
C=COCC(=O)OC + methane, C -> C=COCC + methyl formate, COC=O	exchange of groups with methane	0.194	0.105	-1.8
C=COCC(=O)OC + hydrogen, [H][H] -> CCOCC(=O)OC	hydrogenation of the C=C bond	-1.215	-0.866	14.6
C=COCC(C)=O + hydrogen chloride, Cl -> CC(=O)COCCCl	addition of hydrogen chloride to the C=C bond	-0.427	0.000	-0.0
C=COCC(C)=O + hydroxylamine, NO -> C=COCC(C)=NO + water, O	oxime formation	-0.484	-0.438	7.4
C=COCC(C)=O + hydrogen cyanide, C#N -> C=COCC(C)(O)C#N	addition of hydrogen cyanide to the carbonyl group	-0.541	-0.051	0.9
C=COCC(C)=O + methylamine, CN -> C=COCC(C)=NC + water, O	imine formation with methylamine	-0.049	-0.019	0.3
C=COCC(C)=O + methane, C -> C=COCC + acetaldehyde, CC=O	exchange of groups with methane	0.291	0.199	-3.4
C=COCC(C)=O + water, O -> CC(=O)COC(C)O	addition of water to the C=C bond	-0.750	-0.274	4.6
C=COCC(C)=O + methanol, CO -> C=COCC(C)(O)OC	addition of methanol to the carbonyl group	-0.442	0.124	-2.1
C=COCC(C)=O + methane, C -> methyl vinyl ether, C=COC + acetone, CC(C)=O	exchange of groups with methane	0.117	0.013	-0.2
C=COCC(F)(F)F + bromine, BrBr -> FC(F)(F)COC(Br)CBr	addition of bromine to the C=C bond	-1.166	-0.669	11.3
C=COCC(F)(F)F + water, O -> CC(O)OCC(F)(F)F	addition of water to the C=C bond	-0.764	-0.280	4.7
C=COCC(F)(F)F + methane, C -> methyl vinyl ether, C=COC + CC(F)(F)F	exchange of groups with methane	-0.040	-0.089	1.5
C=COCC(F)(F)F + methane, C -> C=COCC + fluoroform, FC(F)F	exchange of groups with methane	0.185	0.121	-2.0
C=COCC(F)(F)F + hydrogen bromide, Br -> CC(Br)OCC(F)(F)F	addition of hydrogen bromide to the C=C bond	-0.815	-0.348	5.9
C=COCC(F)(F)F + hydrogen, [H][H] -> CCOCC(F)(F)F	hydrogenation of the C=C bond	-1.200	-0.854	14.4
C=COCC(F)(F)F + hydrogen bromide, Br -> FC(F)(F)COCCBr	addition of hydrogen bromide to the C=C bond	-0.543	-0.107	1.8
C=COCC(F)(F)F + chlorine, ClCl -> C=COC(Cl)C(F)(F)F + hydrogen chloride, Cl	chlorination of a saturated carbon	-1.155	-1.115	18.8
C=COCC1CCC1 + hydrogen chloride, Cl -> ClCCOCC1CCC1	addition of hydrogen chloride to the C=C bond	-0.433	-0.006	0.1
C=COCC1CCC1 + hydrogen bromide, Br -> BrCCOCC1CCC1	addition of hydrogen bromide to the C=C bond	-0.520	-0.068	1.1
C=COCC1CCC1 + methane, C -> methyl vinyl ether, C=COC + methylcyclobutane, CC1CCC1	exchange of groups with methane	0.237	0.152	-2.6
C=COCC1CCC1 + chlorine, ClCl -> C=COC(Cl)C1CCC1 + hydrogen chloride, Cl	chlorination of a saturated carbon	-1.420	-1.392	23.5
C=COCC1CCC1 + hydrogen bromide, Br -> CC(Br)OCC1CCC1	addition of hydrogen bromide to the C=C bond	-0.832	-0.371	6.3
C=COCC1CCC1 + water, O -> OCCOCC1CCC1	addition of water to the C=C bond	-0.246	0.215	-3.6
C=COCC1CCC1 + hydrogen, [H][H] -> CCOCC1CCC1	hydrogenation of the C=C bond	-1.154	-0.808	13.7
C=COCC1CCC1 + hydrogen, [H][H] -> C=COCCCCC	opening of the four-membered ring with hydrogen	-1.462	-1.158	19.6
C=COCC=O + hydrogen, [H][H] -> CCOCC=O	hydrogenation of the C=C bond	-1.187	-0.858	14.5
C=COCC=O + hydrogen, [H][H] -> C=COCCO	hydrogenation of the C=O bond	-0.898	-0.518	8.8
C=COCC=O + hydrogen peroxide, OO -> C=COCC(=O)O + water, O	oxidation of the C(=O)-H group with hydrogen peroxide	-3.774	-3.719	62.9
C=COCC=O + chlorine, ClCl -> C=COC(Cl)C=O + hydrogen chloride, Cl	chlorination of a saturated carbon	-1.252	-1.237	20.9
C=COCC=O + 1,3-butadiene, C=CC=C -> O=CCOC1CC=CCC1	Diels-Alder reaction with 1,3-butadiene	-1.637	-1.046	17.7
C=COCC=O + water, O -> CC(O)OCC=O	addition of water to the C=C bond	-0.769	-0.268	4.5
C=COCC=O + hydrogen chloride, Cl -> CC(Cl)OCC=O	addition of hydrogen chloride to the C=C bond	-0.765	-0.305	5.1
C=COCC=O + bromine, BrBr -> O=CCOC(Br)CBr	addition of bromine to the C=C bond	-1.161	-0.696	11.8
C=COCCCl + hydrogen, [H][H] -> CCOCCCl	hydrogenation of the C=C bond	-1.175	-0.827	14.0
C=COCCCl + chlorine, ClCl -> C=COCC(Cl)Cl + hydrogen chloride, Cl	chlorination of a saturated carbon	-1.129	-1.102	18.6
C=COCCCl + water, O -> C=COCCO + hydrogen chloride, Cl	exchange of chlorine for hydroxyl	0.185	0.219	-3.7
C=COCCCl + hydrogen bromide, Br -> CC(Br)OCCCl	addition of hydrogen bromide to the C=C bond	-0.825	-0.362	6.1
C=COCCCl + water, O -> CC(O)OCCCl	addition of water to the C=C bond	-0.712	-0.249	4.2
C=COCCCl + water, O -> OCCOCCCl	addition of water to the C=C bond	-0.250	0.208	-3.5
C=COCCCl + methane, C -> C=COCC + chloromethane, CCl	exchange of groups with methane	0.125	0.079	-1.3
C=COCCCl + hydrogen bromide, Br -> ClCCOCCBr	addition of hydrogen bromide to the C=C bond	-0.519	-0.081	1.4